**Computed reaction thermochemistry (isolated molecules, 298.15 K, ±0.4 kcal/mol)**

{"reaction": "lactic acid (CC(O)C(=O)O) → ethanol (CCO) + carbon dioxide (O=C=O)", "delta_h_kcal_per_mol": -3.7, "gibbs_energy_of_reaction_kcal_per_mol": -14.4, "log10_k": 10.6}